# Isomers of C8H14O3 (calculated, isolated molecules, 298.15 K, ±0.9 kJ/mol)

| isomer | relative enthalpy (kJ/mol) |
| --- | --- |
| CC[C@@H]1C[C@@H](C(=O)OC)CO1 | 0.0 |
| CC[C@@H]1C[C@H](C(=O)OC)CO1 | 3.1 |